**Computed heats of reaction (gas phase, 298.15 K, from a machine-learned potential, ±0.03 eV)**

reaction: type | ΔH (eV) | ΔG (eV)
C#CCOC(=O)OC + [H][H] (hydrogen) ⇌ C=CCOC(=O)OC: hydrogenation of the C#C bond to C=C | -1.881 | -1.493
CC(=O)Nc1nc2ccc(CO)cc2[nH]1 + O (water) ⇌ CC(=O)O (acetic acid) + Nc1nc2ccc(CO)cc2[nH]1: hydrolysis of the C(=O)-N bond | 0.231 | 0.155
CCN1CCC([N+](=O)[O-])C1 + 3 [H][H] (hydrogen) ⇌ CCN1CCC(N)C1 + 2 O (water): reduction of the nitro group with hydrogen | -4.470 | -4.328
CN(C)c1cccc(OCC#N)c1 + O (water) ⇌ CN(C)c1cccc(OCC(N)=O)c1: addition of water to the C≡N bond | -0.994 | -0.493
C#CC1CC(F)CCC1=O + C#N (hydrogen cyanide) ⇌ C#CC1CC(F)CCC1(O)C#N: addition of hydrogen cyanide to the carbonyl group | -0.656 | -0.148
CN(CCN)C(=O)CC=O + OO (hydrogen peroxide) ⇌ CN(CCN)C(=O)CC(=O)O + O (water): oxidation of the C(=O)-H group with hydrogen peroxide | -3.895 | -3.843
COC(=O)NCSC + O (water) ⇌ CO (methanol) + CSCNC(=O)O: hydrolysis of the C(=O)-O bond | 0.186 | 0.137
CC(=O)OCC(=O)OC(=O)CS(C)=O + C (methane) ⇌ CC(=O)OC(=O)CS(C)=O + COC(C)=O (methyl acetate): exchange of groups with methane | 0.067 | -0.099
CC(=O)NC=CC1CC1 + C=CC=C (1,3-butadiene) ⇌ CC(=O)NC1CC=CCC1C1CC1: Diels-Alder reaction with 1,3-butadiene | -1.646 | -0.997
N#CCC=Cc1cccc(-c2ccccc2)c1 + Br (hydrogen bromide) ⇌ N#CCCC(Br)c1cccc(-c2ccccc2)c1: addition of hydrogen bromide to the C=C bond | -0.699 | -0.196
NCCC=NCC(=O)O ⇌ CN=CCCN + O=C=O (carbon dioxide): loss of carbon dioxide | -0.350 | -0.800
C#CCC(=C)C=Cc1ccc(F)cc1 + O (water) ⇌ C#CCC(C=Cc1ccc(F)cc1)CO: addition of water to the C=C bond | -0.179 | 0.282